Computed positions (Å), relaxed molecules. Atoms in the order of the SMILES, hydrogens last

C1: at (-2.183, 1.002, 1.182)
S2: at (-2.402, 1.406, -0.520)
O3: at (-1.209, 2.046, -0.986)
O4: at (-3.675, 2.040, -0.682)
C5: at (-2.527, -0.188, -1.333)
C6: at (-1.333, -1.053, -1.036)
O7: at (-1.268, -1.798, -0.090)
O8: at (-0.354, -0.857, -1.921)
C9: at (0.911, -1.461, -1.565)
C10: at (1.538, -0.748, -0.404)
C11: at (1.935, -1.450, 0.730)
C12: at (2.516, -0.791, 1.807)
C13: at (2.672, 0.581, 1.731)
F14: at (3.222, 1.229, 2.771)
C15: at (2.274, 1.313, 0.626)
C16: at (1.708, 0.636, -0.447)
H17: at (-2.168, 1.958, 1.700)
H18: at (-1.239, 0.478, 1.312)
H19: at (-3.019, 0.397, 1.519)
H20: at (-2.602, 0.061, -2.389)
H21: at (-3.436, -0.664, -0.975)
H22: at (1.503, -1.361, -2.470)
H23: at (0.758, -2.515, -1.339)
H24: at (1.775, -2.518, 0.780)
H25: at (2.829, -1.319, 2.695)
H26: at (2.406, 2.384, 0.613)
H27: at (1.367, 1.193, -1.308)

Bonds of each atom but hydrogen, with their lengths:
C1: S2 1.763, H17 1.087, H18 1.087, H19 1.086
S2: C1 1.763, O3 1.432, O4 1.431, C5 1.794
O3: S2 1.432
O4: S2 1.431
C5: S2 1.794, C6 1.504, H20 1.088, H21 1.087
C6: C5 1.504, O7 1.206, O8 1.334
O7: C6 1.206
O8: C6 1.334, C9 1.446
C9: O8 1.446, C10 1.500, H22 1.086, H23 1.089
C10: C9 1.500, C11 1.392, C16 1.395
C11: C10 1.392, C12 1.390, H24 1.081
C12: C11 1.390, C13 1.383, H25 1.079
C13: C12 1.383, F14 1.343, C15 1.384
F14: C13 1.343
C15: C13 1.384, C16 1.389, H26 1.079
C16: C10 1.395, C15 1.389, H27 1.081

Double bonds: S2=O3, S2=O4, C6=O7
Aromatic bonds: C10:C11, C10:C16, C11:C12, C12:C13, C13:C15, C15:C16

SMILES: CS(=O)(=O)CC(=O)OCc1ccc(F)cc1

---

N1: at (3.690, 0.846, 2.374)
C2: at (2.685, 0.514, 1.907)
C3: at (1.408, 0.096, 1.272)
O4: at (0.462, -0.221, 2.258)
C5: at (0.876, 1.281, 0.451)
C6: at (-0.371, 0.951, -0.321)
C7: at (-1.616, 0.931, 0.308)
C8: at (-2.766, 0.590, -0.393)
C9: at (-2.652, 0.271, -1.734)
F10: at (-3.759, -0.057, -2.419)
C11: at (-1.438, 0.285, -2.395)
C12: at (-0.299, 0.630, -1.676)
C13: at (1.698, -1.119, 0.405)
C14: at (0.644, -2.077, 0.105)
O15: at (1.635, -2.355, 1.112)
H16: at (0.690, -1.103, 2.582)
H17: at (0.693, 2.094, 1.153)
H18: at (1.666, 1.607, -0.227)
H19: at (-1.684, 1.175, 1.359)
H20: at (-3.736, 0.571, 0.081)
H21: at (-1.396, 0.039, -3.446)
H22: at (0.658, 0.651, -2.181)
H23: at (2.543, -1.019, -0.268)
H24: at (0.727, -2.684, -0.786)
H25: at (-0.352, -1.896, 0.484)

Bonds of each atom but hydrogen, with their lengths:
N1: C2 1.157
C2: N1 1.157, C3 1.486
C3: C2 1.486, O4 1.403, C5 1.537, C13 1.521
O4: C3 1.403, H16 0.967
C5: C3 1.537, C6 1.503, H17 1.090, H18 1.091
C6: C5 1.503, C7 1.395, C12 1.394
C7: C6 1.395, C8 1.389, H19 1.081
C8: C7 1.389, C9 1.383, H20 1.080
C9: C8 1.383, F10 1.342, C11 1.382
F10: C9 1.342
C11: C9 1.382, C12 1.390, H21 1.080
C12: C6 1.394, C11 1.390, H22 1.082
C13: C3 1.521, C14 1.456, O15 1.425, H23 1.085
C14: C13 1.456, O15 1.440, H24 1.081, H25 1.081
O15: C13 1.425, C14 1.440

Triple bond: N1#C2
Aromatic bonds: C6:C7, C6:C12, C7:C8, C8:C9, C9:C11, C11:C12

SMILES: N#C[C@@](O)(Cc1ccc(F)cc1)[C@@H]1CO1